# Geometry (computed, gas phase, Å, at the energy minimum)

## CC(=O)O[C@H]1CN(C(N)=O)CCO1, C7H12N2O4

25
CC(=O)O[C@H]1CN(C(N)=O)CCO1 C7H12N2O4
C -0.90 -2.29 -1.96
C -0.94 -0.80 -1.81
O -1.86 -0.09 -2.09
O 0.22 -0.35 -1.29
C 0.29 1.07 -1.06
C -0.53 1.43 0.17
N 0.04 0.82 1.35
C -0.31 -0.45 1.78
N -1.58 -0.88 1.41
O 0.43 -1.15 2.43
C 1.44 1.19 1.52
C 2.22 0.81 0.28
O 1.63 1.39 -0.90
H -0.05 -2.58 -2.58
H -1.83 -2.63 -2.42
H -0.78 -2.75 -0.98
H -0.06 1.59 -1.94
H -1.56 1.13 0.01
H -0.51 2.51 0.29
H -1.86 -1.67 1.96
H -2.30 -0.19 1.30
H 1.84 0.69 2.39
H 1.48 2.27 1.67
H 3.23 1.19 0.31
H 2.24 -0.28 0.18

Rotational constants (GHz): 1.092, 0.775, 0.585

## CC(=O)O[C@H]1CN(CN)CCO1, C7H14N2O3

26
CC(=O)O[C@H]1CN(CN)CCO1 C7H14N2O3
C -2.42 -3.51 -1.31
C -1.59 -2.29 -1.61
O -1.29 -1.89 -2.70
O -1.23 -1.68 -0.45
C -0.37 -0.57 -0.59
C -0.52 0.28 0.65
N 0.42 1.39 0.57
C 0.27 2.27 1.72
N 0.95 3.54 1.62
C 1.78 0.88 0.44
C 1.87 -0.02 -0.78
O 0.94 -1.08 -0.68
H -3.30 -3.22 -0.73
H -2.72 -3.97 -2.24
H -1.84 -4.20 -0.71
H -0.62 -0.01 -1.49
H -1.53 0.68 0.70
H -0.34 -0.35 1.53
H -0.80 2.46 1.84
H 0.62 1.78 2.64
H 0.72 3.99 0.74
H 1.95 3.44 1.67
H 2.06 0.30 1.34
H 2.47 1.71 0.33
H 1.67 0.57 -1.68
H 2.85 -0.48 -0.85

Rotational constants (GHz): 2.327, 0.446, 0.406

## CC(=O)O[C@H]1CN(Cc2ccccc2)CCO1, C13H17NO3

34
CC(=O)O[C@H]1CN(Cc2ccccc2)CCO1 C13H17NO3
C -0.71 -4.69 1.56
C -0.51 -3.82 0.36
O -0.82 -4.09 -0.77
O 0.08 -2.65 0.72
C 0.42 -1.78 -0.34
C 0.54 -0.39 0.24
N 0.98 0.52 -0.81
C 1.10 1.88 -0.32
C -0.24 2.45 0.09
C -0.47 2.89 1.39
C -1.71 3.40 1.75
C -2.73 3.48 0.81
C -2.51 3.04 -0.49
C -1.27 2.53 -0.85
C 2.25 0.05 -1.36
C 2.08 -1.36 -1.88
O 1.65 -2.22 -0.84
H -1.19 -5.61 1.26
H -1.31 -4.17 2.30
H 0.26 -4.91 2.01
H -0.34 -1.83 -1.12
H -0.43 -0.06 0.61
H 1.25 -0.42 1.08
H 1.79 1.93 0.54
H 1.53 2.48 -1.12
H 0.32 2.82 2.12
H -1.88 3.73 2.77
H -3.70 3.88 1.10
H -3.30 3.10 -1.22
H -1.10 2.18 -1.86
H 2.54 0.72 -2.18
H 3.04 0.07 -0.60
H 1.35 -1.37 -2.70
H 3.03 -1.76 -2.24

Rotational constants (GHz): 0.739, 0.250, 0.210

## CC(=O)O[C@H]1CN(N)CCO1, C6H12N2O3

23
CC(=O)O[C@H]1CN(N)CCO1 C6H12N2O3
C -2.59 2.69 -1.45
C -2.26 1.35 -0.86
O -3.05 0.53 -0.48
O -0.91 1.18 -0.81
C -0.46 -0.00 -0.18
C 0.93 -0.29 -0.70
N 1.44 -1.46 -0.00
N 2.74 -1.74 -0.52
C 1.46 -1.22 1.43
C 0.05 -0.88 1.89
O -0.44 0.25 1.20
H -2.13 2.78 -2.43
H -2.18 3.47 -0.81
H -3.67 2.79 -1.52
H -1.15 -0.82 -0.40
H 1.55 0.60 -0.54
H 0.90 -0.51 -1.77
H 2.96 -2.70 -0.28
H 3.43 -1.15 -0.06
H 1.81 -2.12 1.94
H 2.13 -0.38 1.68
H -0.61 -1.74 1.72
H 0.04 -0.62 2.95

Rotational constants (GHz): 2.572, 0.607, 0.536

## CC(=O)O[C@H]1CN(OC(C)=O)CCO1, C8H13NO5

27
CC(=O)O[C@H]1CN(OC(C)=O)CCO1 C8H13NO5
C 3.85 -2.71 -0.91
C 2.77 -2.28 0.04
O 2.63 -2.65 1.17
O 1.94 -1.38 -0.57
C 0.83 -0.97 0.18
C 0.40 0.38 -0.36
N -0.80 0.77 0.38
O -1.20 2.01 -0.24
C -1.98 2.77 0.57
C -2.28 4.07 -0.11
O -2.39 2.43 1.64
C -1.86 -0.21 0.16
C -1.36 -1.54 0.67
O -0.18 -1.93 -0.01
H 3.40 -3.26 -1.73
H 4.56 -3.33 -0.38
H 4.35 -1.83 -1.32
H 1.09 -0.91 1.24
H 0.21 0.29 -1.43
H 1.17 1.12 -0.18
H -2.79 4.73 0.59
H -2.92 3.89 -0.98
H -1.36 4.54 -0.47
H -2.10 -0.29 -0.91
H -2.74 0.11 0.72
H -1.16 -1.47 1.75
H -2.09 -2.32 0.49

Rotational constants (GHz): 1.800, 0.301, 0.279

## CC(=O)O[C@H]1CN(S(C)(=O)=O)CCO1, C7H13NO5S

27
CC(=O)O[C@H]1CN(S(C)(=O)=O)CCO1 C7H13NO5S
C 2.07 -1.68 -2.12
C 0.67 -1.18 -2.28
O 0.04 -1.16 -3.30
O 0.17 -0.76 -1.09
C -1.15 -0.21 -1.12
C -1.75 -0.41 0.26
N -1.16 0.48 1.24
S -0.27 -0.07 2.48
C 1.38 -0.28 1.90
O -0.77 -1.37 2.80
O -0.23 0.98 3.45
C -1.10 1.88 0.82
C -0.43 1.97 -0.54
O -1.10 1.13 -1.49
H 2.09 -2.50 -1.42
H 2.46 -2.00 -3.08
H 2.70 -0.88 -1.72
H -1.72 -0.71 -1.89
H -2.82 -0.18 0.19
H -1.64 -1.44 0.58
H 1.96 -0.66 2.74
H 1.38 -0.99 1.08
H 1.77 0.68 1.59
H -0.56 2.45 1.57
H -2.12 2.26 0.75
H 0.62 1.68 -0.47
H -0.50 2.98 -0.94

Rotational constants (GHz): 1.074, 0.440, 0.377